**Tautomers (computed, gas phase, 298.15 K, machine-learned potential, ±2 kJ/mol)**

| tautomer A | tautomer B | ΔH (A to B) (kJ/mol) | ΔG (A to B) (kJ/mol) |
| --- | --- | --- | --- |
| O=C(O)CC(C(=O)O)C(=O)O | O=C(O)CC(C(=O)O)=C(O)O | 27 | 32 |
| O=C(O)CC(C(=O)O)C(=O)O | O=C(O)C(C=C(O)O)=C(O)O | 125 | 130 |
| O=C(O)CC(C(=O)O)C(=O)O | O=C(O)C(C=C(O)O)C(=O)O | 93 | 100 |